**Enthalpies of isomers, calculated (gas phase, 298.15 K, ±0.4 kcal/mol)**

C8H14F2O2Si

isomer,enthalpy above the lowest of these (kcal/mol)
C[Si](C)(C)[C@@H](O)/C=C/C(=O)C(F)F,30.6
C[Si](C)(C)CC(=O)/C=C(\O)C(F)F,8.2
C[Si](C)(C)[C@@H]1COC(=O)[C@H]1C(F)F,0.0

CH2N4S

isomer,enthalpy above the lowest of these (kcal/mol)
Sc1nn[nH]n1,19.3
Nc1nnns1,14.5
Nc1nnsn1,0.0